# Proton affinities, computed (gas phase, 298.15 K, machine-learned potential, ±0.5 kcal/mol)

## CP(C)C1CC=CCC1

ion formed: atom | proton affinity (kcal/mol)
C[PH+](C)C1CC=CCC1: P | 232.1

## CP(C)C1CCC=CC1S

C[PH+](C)C1CCC=CC1S: P | 233.1